# Computed proton affinities (gas phase, 298.15 K, ±0.018 eV)

## C=CNC(F)C=C

{"ion_formed": "C=C[NH2+]C(F)C=C", "atom": "N", "proton_affinity_ev": 8.917}

## C=CNC([SiH3])C=C

{"ion_formed": "C=C[NH2+]C([SiH3])C=C", "atom": "N", "proton_affinity_ev": 9.342}

## N#CC=CO

{"ion_formed": "[NH+]#CC=CO", "atom": "N", "proton_affinity_ev": 8.386}
{"ion_formed": "N#CC=C[OH2+]", "atom": "O", "proton_affinity_ev": 6.862}

## NC(=O)C=CO

{"ion_formed": "NC(=[OH+])C=CO", "atom": "O", "proton_affinity_ev": 9.087}

## OC=CB(O)O

{"ion_formed": "OC=CB(O)[OH2+]", "atom": "O", "proton_affinity_ev": 8.242}